Reaction thermochemistry, calculated (gas phase, 298.15 K, ±0.6 kcal/mol)

{"reaction": "C#CCN(C)C=C + C=CC=C → C#CCN(C)C1CC=CCC1", "delta_h_kcal_per_mol": -34.1}
{"reaction": "C#CCN(C)C=C + Cl → C#CCN(C)C(C)Cl", "delta_h_kcal_per_mol": -16.7}
{"reaction": "C#CCN(C)C=C + ClCl → C#CC(Cl)N(C)C=C + Cl", "delta_h_kcal_per_mol": -30.5}
{"reaction": "C#CCN(C)C=C + Br → C#CCN(C)C(C)Br", "delta_h_kcal_per_mol": -19.7}
{"reaction": "C#CCN(C)C=CC1CC1 + [H][H] → C#CCN(C)C=CC(C)C", "delta_h_kcal_per_mol": -37.2}
{"reaction": "C#CCN(C)C=CC1CC1 + Br → C#CCN(C)C(Br)CC1CC1", "delta_h_kcal_per_mol": -18.6}
{"reaction": "C#CCN(C)C=CC1CC1 + O → C#CCN(C)C(O)CC1CC1", "delta_h_kcal_per_mol": -10.6}
{"reaction": "C#CCN(C)C=CC1CC1 + C → C#C + CCN(C)C=CC1CC1", "delta_h_kcal_per_mol": 5.9}
{"reaction": "C#CCN(C)C=COc1ccccc1 + O[N+](=O)[O-] → C#CCN(C)C=COc1ccccc1[N+](=O)[O-] + O", "delta_h_kcal_per_mol": -25.1}
{"reaction": "C#CCN(C)C=COc1ccccc1 + ClCl → C#CCN(C)C=COc1ccc(Cl)cc1 + Cl", "delta_h_kcal_per_mol": -29.0}
{"reaction": "C#CCN(C)C=COc1ccccc1 + [H][H] → C#CCN(C)CCOc1ccccc1", "delta_h_kcal_per_mol": -25.2}
{"reaction": "C#CCN(C)C=COc1ccccc1 + C → C#CC + CN(C)C=COc1ccccc1", "delta_h_kcal_per_mol": 2.1}